## Calculated conformers (gas phase, atoms numbered as in the SMILES, hydrogens last, machine-learned potential, ±0.004 eV)

### N#COc1nnc(Cl)n1C[C@H]1C[C@]2(C#N)CCC[C@@H]2N1

conformer: shape | ΔE (eV)
1: C2-O3-C4-N5 5°; C7-N9-C10-C11 -81°; N9-C10-C11-C12 177° | 0.000
2: C2-O3-C4-N5 5°; C7-N9-C10-C11 -73°; N9-C10-C11-C12 -172° | 0.018
3: C2-O3-C4-N5 -3°; C7-N9-C10-C11 101°; N9-C10-C11-C12 -175° | 0.036
4: C2-O3-C4-N5 4°; C7-N9-C10-C11 -78°; N9-C10-C11-C12 -174° | 0.038
5: C2-O3-C4-N5 0°; C7-N9-C10-C11 -97°; N9-C10-C11-C12 70° | 0.041

### N#COc1nnc(Cl)n1C[C@H]1C[C@@]2(C#N)CCC[C@@H]2N1

1: C2-O3-C4-N5 63°; C7-N9-C10-C11 -79°; N9-C10-C11-C12 -173° | 0.000
2: C2-O3-C4-N5 -61°; C7-N9-C10-C11 91°; N9-C10-C11-C12 -67° | 0.002
3: C2-O3-C4-N5 0°; C7-N9-C10-C11 95°; N9-C10-C11-C12 -178° | 0.085

### N#COc1nncn1C=O

1: C2-O3-C4-N5 1°; C7-N8-C9-O10 0° | 0.000
2: C2-O3-C4-N5 1°; C7-N8-C9-O10 180° | 0.085

### N#COc1nnco1

1: C2-O3-C4-N5 0° | 0.000
2: C2-O3-C4-N5 -180° | 0.053

### N#COc1nnn(CN)c1Br

1: C2-O3-C4-N5 -1°; N6-N7-C8-N9 -100°; N7-C8-N9-H14 59° | 0.000
2: C2-O3-C4-N5 2°; N6-N7-C8-N9 102°; N7-C8-N9-H14 155° | 0.088

### N#COc1nnns1

1: C2-O3-C4-N5 -1° | 0.000
2: C2-O3-C4-N5 179° | 0.011